**Calculated geometry and vibrations (isolated molecules, Å, at the energy minimum)**

N#Cc1ccc(/C=C/C=C\C=C/CCl)cc1, C14H12ClN

Frequencies (harmonic, cm-1): 12, 20, 22, 45, 63, 124, 137, 143, 186, 200, 236, 279, 303, 371, 390, 405, 463, 499, 517, 538, 558, 559, 653, 671, 694, 734, 753, 790, 819, 842, 846, 864, 887, 937, 959, 972, 976, 988, 995, 1011, 1037, 1078, 1131, 1156, 1196, 1204, 1226, 1237, 1259, 1280, 1285, 1299, 1326, 1336, 1353, 1401, 1441, 1483, 1505, 1545, 1599, 1619, 1653, 1671, 1680, 2278, 3106, 3146, 3156, 3164, 3173, 3184, 3186, 3186, 3195, 3198, 3212, 3213
Zero-point energy: 5.942 eV
Entropy at 298.15 K (vibrations below 60 cm^-1 counted as 60): 531.0 J/(mol K)
Rotational constants (GHz): 1.814, 0.109, 0.105

28
N#Cc1ccc(/C=C/C=C\C=C/CCl)cc1
N 0.2507 -7.0236 -1.7902
C 0.4271 -5.9259 -1.4645
C 0.6446 -4.5684 -1.0601
C -0.4226 -3.6648 -1.0393
C -0.2125 -2.3562 -0.6454
C 1.0619 -1.9136 -0.2640
C 1.3359 -0.5429 0.1591
C 0.4504 0.4714 0.2116
C 0.8243 1.7963 0.6461
C 0.0083 2.8719 0.7359
C -1.4067 2.8791 0.4297
C -2.2189 3.9495 0.4910
C -1.8018 5.3297 0.8511
Cl -2.3256 5.7291 2.5265
C 2.1171 -2.8326 -0.2898
C 1.9191 -4.1469 -0.6825
H -1.4081 -3.9978 -1.3302
H -1.0510 -1.6751 -0.6319
H 2.3607 -0.3414 0.4540
H -0.5766 0.3007 -0.0828
H 1.8633 1.9262 0.9258
H 0.4491 3.7956 1.0858
H -1.8586 1.9387 0.1431
H -3.2718 3.8151 0.2805
H -0.7284 5.4735 0.8223
H -2.2775 6.0669 0.2119
H 3.1061 -2.5078 0.0038
H 2.7414 -4.8468 -0.6975

N#Cc1ccc(/C=C/C=C/C=C/N)cc1, C13H12N2

Frequencies (harmonic, cm-1): 20, 44, 53, 72, 117, 139, 171, 186, 226, 232, 294, 314, 357, 406, 412, 429, 455, 479, 544, 554, 557, 588, 630, 658, 732, 746, 810, 838, 845, 861, 865, 890, 928, 966, 976, 987, 1015, 1036, 1061, 1130, 1164, 1195, 1207, 1209, 1229, 1249, 1287, 1310, 1327, 1331, 1332, 1349, 1403, 1438, 1454, 1545, 1599, 1640, 1646, 1667, 1670, 1713, 2277, 3132, 3143, 3144, 3148, 3157, 3180, 3183, 3196, 3209, 3211, 3579, 3692
Zero-point energy: 5.879 eV
Entropy at 298.15 K (vibrations below 60 cm^-1 counted as 60): 502.8 J/(mol K)
Rotational constants (GHz): 3.609, 0.144, 0.139

27
N#Cc1ccc(/C=C/C=C/C=C/N)cc1
N -4.1789 3.8035 -4.7234
C -3.6434 3.2017 -3.8908
C -2.9816 2.4575 -2.8608
C -1.6738 2.0011 -3.0551
C -1.0360 1.2829 -2.0607
C -1.6793 0.9992 -0.8466
C -1.0496 0.2502 0.2354
C 0.2136 -0.2216 0.2538
C 0.7766 -0.9521 1.3589
C 2.0433 -1.4228 1.3674
C 2.6378 -2.1540 2.4540
C 3.9050 -2.6080 2.4092
N 4.5142 -3.3894 3.3728
C -2.9897 1.4622 -0.6729
C -3.6391 2.1836 -1.6616
H -1.1693 2.2132 -3.9866
H -0.0272 0.9369 -2.2331
H -1.6740 0.0705 1.1044
H 0.8675 -0.0550 -0.5956
H 0.1396 -1.1271 2.2198
H 2.6672 -1.2419 0.4965
H 2.0297 -2.3481 3.3313
H 4.5137 -2.4199 1.5336
H 5.5139 -3.3148 3.4303
H 4.0719 -3.3949 4.2762
H -3.5027 1.2513 0.2559
H -4.6494 2.5356 -1.5122

N#Cc1ccc(/C=C/C=C/C=C\N)cc1, C13H12N2

Frequencies (harmonic, cm-1): 20, 43, 50, 77, 114, 118, 172, 197, 211, 228, 302, 306, 346, 398, 406, 470, 474, 500, 541, 554, 566, 578, 656, 660, 732, 748, 767, 822, 845, 859, 863, 891, 937, 961, 975, 987, 1010, 1036, 1038, 1119, 1130, 1169, 1194, 1198, 1226, 1243, 1258, 1307, 1317, 1326, 1331, 1342, 1358, 1440, 1462, 1545, 1599, 1638, 1644, 1658, 1669, 1702, 2276, 3132, 3144, 3146, 3155, 3184, 3184, 3196, 3203, 3210, 3212, 3588, 3696
Zero-point energy: 5.868 eV
Entropy at 298.15 K (vibrations below 60 cm^-1 counted as 60): 504.3 J/(mol K)
Rotational constants (GHz): 2.651, 0.156, 0.147

27
N#Cc1ccc(/C=C/C=C/C=C\N)cc1
N -0.8891 -1.4093 7.0196
C -0.8640 -1.0522 5.9177
C -0.8322 -0.6115 4.5549
C 0.1189 -1.1339 3.6725
C 0.1506 -0.7080 2.3575
C -0.7623 0.2460 1.8839
C -0.7722 0.7237 0.5054
C -0.0162 0.2560 -0.5087
C -0.0783 0.7718 -1.8503
C 0.6680 0.2873 -2.8687
C 0.6212 0.7895 -4.2164
C 1.3385 0.3030 -5.2510
N 2.2749 -0.7142 -5.1989
C -1.7025 0.7619 2.7845
C -1.7450 0.3421 4.1043
H 0.8285 -1.8669 4.0276
H 0.8996 -1.1164 1.6948
H -1.4703 1.5269 0.2933
H 0.6807 -0.5573 -0.3363
H -0.7649 1.5905 -2.0404
H 1.3492 -0.5279 -2.6423
H -0.0343 1.6247 -4.4192
H 1.2427 0.7639 -6.2240
H 2.2108 -1.3449 -4.4192
H 2.4378 -1.1929 -6.0662
H -2.4119 1.5017 2.4384
H -2.4779 0.7463 4.7870

N#Cc1ccc(/C=C/C=C\C=C/N)cc1, C13H12N2

Frequencies (harmonic, cm-1): 16, 32, 46, 64, 126, 140, 145, 178, 208, 254, 292, 300, 388, 400, 406, 467, 506, 512, 549, 554, 580, 585, 656, 688, 731, 756, 762, 786, 839, 845, 865, 884, 946, 966, 975, 987, 995, 1000, 1036, 1089, 1130, 1146, 1195, 1208, 1226, 1238, 1271, 1293, 1316, 1327, 1337, 1351, 1401, 1441, 1495, 1545, 1599, 1622, 1647, 1657, 1668, 1700, 2276, 3145, 3146, 3168, 3177, 3184, 3191, 3197, 3209, 3212, 3213, 3591, 3698
Zero-point energy: 5.875 eV
Entropy at 298.15 K (vibrations below 60 cm^-1 counted as 60): 504.2 J/(mol K)
Rotational constants (GHz): 2.227, 0.170, 0.158

27
N#Cc1ccc(/C=C/C=C\C=C/N)cc1
N 5.2157 -3.8051 2.7521
C 4.4472 -3.0116 2.4026
C 3.4946 -2.0327 1.9696
C 2.5229 -2.3733 1.0230
C 1.6043 -1.4288 0.6039
C 1.6261 -0.1227 1.1148
C 0.6786 0.9092 0.7053
C -0.3809 0.7440 -0.1122
C -1.2661 1.8242 -0.4688
C -2.3523 1.7229 -1.2726
C -2.8358 0.5299 -1.9214
C -3.9287 0.4818 -2.7126
N -4.7304 1.5454 -3.0812
C 2.6087 0.1996 2.0588
C 3.5344 -0.7382 2.4873
H 2.4991 -3.3759 0.6218
H 0.8677 -1.7091 -0.1348
H 0.8587 1.8978 1.1153
H -0.5899 -0.2357 -0.5226
H -1.0279 2.7961 -0.0532
H -2.9033 2.6402 -1.4468
H -2.3010 -0.3978 -1.7861
H -4.2076 -0.4571 -3.1700
H -5.6667 1.3068 -3.3534
H -4.6947 2.3629 -2.4981
H 2.6411 1.2029 2.4619
H 4.2860 -0.4758 3.2173

NC(=O)/C=C/C=C/C=C/Br, C7H8BrNO

Frequencies (harmonic, cm-1): 39, 50, 58, 90, 135, 144, 182, 211, 268, 286, 367, 406, 469, 548, 562, 649, 722, 769, 784, 850, 895, 924, 943, 985, 1031, 1082, 1154, 1165, 1201, 1240, 1301, 1311, 1328, 1330, 1398, 1610, 1627, 1664, 1680, 1757, 3149, 3156, 3160, 3169, 3176, 3214, 3615, 3757
Zero-point energy: 3.696 eV
Entropy at 298.15 K (vibrations below 60 cm^-1 counted as 60): 458.8 J/(mol K)
Rotational constants (GHz): 7.808, 0.169, 0.166

18
NC(=O)/C=C/C=C/C=C/Br
N -3.8176 -1.8059 0.6710
C -2.6316 -1.3370 1.1487
O -2.3659 -1.3363 2.3370
C -1.7077 -0.8205 0.1087
C -0.5210 -0.3015 0.4586
C 0.4381 0.2273 -0.4799
C 1.6160 0.7614 -0.0982
C 2.5811 1.2991 -1.0303
C 3.7387 1.8331 -0.6270
Br 4.9968 2.5366 -1.8272
H -4.4669 -2.2058 1.3222
H -4.0076 -1.8606 -0.3101
H -2.0091 -0.8661 -0.9314
H -0.2762 -0.2790 1.5149
H 0.1877 0.1917 -1.5350
H 1.8616 0.7973 0.9577
H 2.3457 1.2616 -2.0869
H 4.0379 1.9045 0.4075